Conformers, calculated (isolated molecules, atoms numbered as in the SMILES, hydrogens last, machine-learned potential, ±0.4 kJ/mol):

C#CC/C=N\OC(=O)CC#N

conformer: shape, energy above the lowest (kJ/mol)
1: C2-C3-C4-N5 178°; C4-N5-O6-C7 -179°; N5-O6-C7-O8 0°; O6-C7-C9-C10 -8°, 0.0
2: C2-C3-C4-N5 -177°; C4-N5-O6-C7 -174°; N5-O6-C7-O8 -174°; O6-C7-C9-C10 65°, 0.7
3: C2-C3-C4-N5 178°; C4-N5-O6-C7 -180°; N5-O6-C7-O8 180°; O6-C7-C9-C10 180°, 0.9

C#CC/C=N\OC(=O)CC(C)(C)C

1: C2-C3-C4-N5 177°; C4-N5-O6-C7 -172°; N5-O6-C7-O8 0°; O6-C7-C9-C10 -98°; C7-C9-C10-C11 -65°, 0.0
2: C2-C3-C4-N5 177°; C4-N5-O6-C7 -175°; N5-O6-C7-O8 5°; O6-C7-C9-C10 103°; C7-C9-C10-C11 66°, 0.1
3: C2-C3-C4-N5 175°; C4-N5-O6-C7 -169°; N5-O6-C7-O8 1°; O6-C7-C9-C10 -95°; C7-C9-C10-C11 59°, 0.2
4: C2-C3-C4-N5 96°; C4-N5-O6-C7 -179°; N5-O6-C7-O8 -4°; O6-C7-C9-C10 -98°; C7-C9-C10-C11 176°, 4.1
5: C2-C3-C4-N5 113°; C4-N5-O6-C7 177°; N5-O6-C7-O8 -6°; O6-C7-C9-C10 -102°; C7-C9-C10-C11 -67°, 4.2

C#CC/C=N\OC(=O)CCC(=O)O

1: C2-C3-C4-N5 -180°; C4-N5-O6-C7 -178°; N5-O6-C7-O8 -178°; O6-C7-C9-C10 176°; C7-C9-C10-C11 -68°, 0.0
2: C2-C3-C4-N5 179°; C4-N5-O6-C7 177°; N5-O6-C7-O8 -2°; O6-C7-C9-C10 164°; C7-C9-C10-C11 -68°, 2.4
3: C2-C3-C4-N5 180°; C4-N5-O6-C7 179°; N5-O6-C7-O8 -1°; O6-C7-C9-C10 -180°; C7-C9-C10-C11 180°, 5.3
4: C2-C3-C4-N5 177°; C4-N5-O6-C7 -176°; N5-O6-C7-O8 3°; O6-C7-C9-C10 -172°; C7-C9-C10-C11 -179°, 5.4
5: C2-C3-C4-N5 -90°; C4-N5-O6-C7 -164°; N5-O6-C7-O8 8°; O6-C7-C9-C10 -158°; C7-C9-C10-C11 68°, 7.0

C#CC/C=N/OC(=O)CCCO

1: C2-C3-C4-N5 126°; C4-N5-O6-C7 179°; N5-O6-C7-O8 2°; O6-C7-C9-C10 99°; C7-C9-C10-C11 49°; hydrogen bond O12-H···O8 2.15 Å, 0.0
2: C2-C3-C4-N5 127°; C4-N5-O6-C7 178°; N5-O6-C7-O8 -1°; O6-C7-C9-C10 170°; C7-C9-C10-C11 -81°; hydrogen bond O12-H···O8 2.22 Å, 0.5
3: C2-C3-C4-N5 124°; C4-N5-O6-C7 180°; N5-O6-C7-O8 -178°; O6-C7-C9-C10 178°; C7-C9-C10-C11 -84°; hydrogen bond O12-H···O8 2.14 Å, 1.4
4: C2-C3-C4-N5 124°; C4-N5-O6-C7 178°; N5-O6-C7-O8 -177°; O6-C7-C9-C10 -85°; C7-C9-C10-C11 -48°; hydrogen bond O12-H···O8 2.22 Å, 1.9
5: C2-C3-C4-N5 126°; C4-N5-O6-C7 -179°; N5-O6-C7-O8 1°; O6-C7-C9-C10 -167°; C7-C9-C10-C11 69°, 2.3

C#CC/C=N\OC(=O)CCCO

1: C2-C3-C4-N5 179°; C4-N5-O6-C7 -178°; N5-O6-C7-O8 -176°; O6-C7-C9-C10 -87°; C7-C9-C10-C11 -48°; hydrogen bond O12-H···O8 2.22 Å, 0.0
2: C2-C3-C4-N5 -84°; C4-N5-O6-C7 169°; N5-O6-C7-O8 -2°; O6-C7-C9-C10 100°; C7-C9-C10-C11 -61°, 2.2
3: C2-C3-C4-N5 176°; C4-N5-O6-C7 -172°; N5-O6-C7-O8 5°; O6-C7-C9-C10 -162°; C7-C9-C10-C11 68°, 2.6
4: C2-C3-C4-N5 96°; C4-N5-O6-C7 179°; N5-O6-C7-O8 -1°; O6-C7-C9-C10 171°; C7-C9-C10-C11 -81°; hydrogen bond O12-H···O8 2.23 Å, 5.6

C#CC/C=N/OC(=O)COc1ccccc1

1: C2-C3-C4-N5 -126°; C4-N5-O6-C7 167°; N5-O6-C7-O8 -1°; O6-C7-C9-O10 20°; C7-C9-O10-C11 69°, 0.0
2: C2-C3-C4-N5 -124°; C4-N5-O6-C7 -177°; N5-O6-C7-O8 3°; O6-C7-C9-O10 22°; C7-C9-O10-C11 70°, 0.1
3: C2-C3-C4-N5 -129°; C4-N5-O6-C7 167°; N5-O6-C7-O8 0°; O6-C7-C9-O10 20°; C7-C9-O10-C11 68°, 0.1
4: C2-C3-C4-N5 128°; C4-N5-O6-C7 176°; N5-O6-C7-O8 2°; O6-C7-C9-O10 21°; C7-C9-O10-C11 71°, 0.2